**Reaction enthalpies from bond strengths (calculated, gas phase, 298.15 K, bond dissociation enthalpies in kcal/mol, ±0.6 kcal/mol)**

CC(C)c1cnc(C2CC2)nc1 + hydrogen chloride, Cl → chlorocyclopropane, ClC1CC1 + CC(C)c1cncnc1; broken C-C in CC(C)c1cnc(C2CC2)nc1 113.6, Cl-H in hydrogen chloride, Cl 103.0; formed C-Cl in chlorocyclopropane, ClC1CC1 91.7, C-H in CC(C)c1cncnc1 109.1; ΔH 216.6 - 200.8 = 15.8 kcal/mol